**Deprotonation enthalpies of CC(=O)CC1=NCCO1 (computed, isolated molecules, 298.15 K, from a machine-learned potential, ±0.5 kcal/mol)**

ion formed: atom, deprotonation enthalpy (kcal/mol)
CC(=O)[CH-]C1=NCCO1: C, 348.1
[CH2-]C(=O)CC1=NCCO1: C, 364.1